Heats of reaction, computed (gas phase, 298.15 K, ±0.7 kcal/mol):

reaction	ΔH (kcal/mol)
COCC=CCP(C)(C)=O + chlorine (ClCl) -> COCC=CC(Cl)P(C)(C)=O + hydrogen chloride (Cl)	-27.4
COCC=CCP(C)(C)=O + water (O) -> COCCC(O)CP(C)(C)=O	-15.1
COCC=CCP(C)(C)=O + hydrogen chloride (Cl) -> COCC(Cl)CCP(C)(C)=O	-16.2
COCC=CCP(C)(C)=O + methane (C) -> CC=CCOC + trimethylphosphine oxide (CP(C)(C)=O)	2.1
COCC=CCS(C)(=O)=O + hydrogen chloride (Cl) -> COCC(Cl)CCS(C)(=O)=O	-15.8
COCC=CCS(C)(=O)=O + hydrogen ([H][H]) -> COCCCCS(C)(=O)=O	-29.2
COCC=CCS(C)(=O)=O + methane (C) -> CC=CCOC + dimethyl sulfone (CS(C)(=O)=O)	3.4
COCC=CCS(C)(=O)=O + chlorine (ClCl) -> COCC=CC(Cl)S(C)(=O)=O + hydrogen chloride (Cl)	-25.3
COOCC=CCCc1ccccc1 + hydrogen chloride (Cl) -> COOCC(Cl)CCCc1ccccc1	-16.9
COOCC=CCCc1ccccc1 + hydrogen bromide (Br) -> COOCCC(Br)CCc1ccccc1	-18.7
COOCC=CCCc1ccccc1 + hydrogen ([H][H]) -> methanol (CO) + OCC=CCCc1ccccc1	-68.0
COOCC=CCCc1ccccc1 + chlorine (ClCl) -> COOCC=CCCc1ccccc1Cl + hydrogen chloride (Cl)	-29.1
COP(=O)(CC=CCBr)OC + hydrogen chloride (Cl) -> COP(=O)(CC(Cl)CCBr)OC	-11.9
COP(=O)(CC=CCBr)OC + chlorine (ClCl) -> COP(=O)(CC=CC(Cl)Br)OC + hydrogen chloride (Cl)	-25.7
COP(=O)(CC=CCBr)OC + water (O) -> methanol (CO) + COP(=O)(O)CC=CCBr	3.4
COP(=O)(CC=CCBr)OC + hydrogen ([H][H]) -> COP(=O)(CCCCBr)OC	-28.5
COP(=O)(CC=CCCO)OC + hydrogen ([H][H]) -> COP(=O)(CCCCCO)OC	-24.1
COP(=O)(CC=CCCO)OC + chlorine (ClCl) -> COP(=O)(OC)C(Cl)C=CCCO + hydrogen chloride (Cl)	-21.7
COP(=O)(CC=CCCO)OC + hydrogen chloride (Cl) -> COP(=O)(CC(Cl)CCCO)OC	-8.9
COP(=O)(CC=CCCO)OC + water (O) -> COP(=O)(CC(O)CCCO)OC	-8.5
COP(=O)(CC=CCF)OC + 1,3-butadiene (C=CC=C) -> COP(=O)(CC1CC=CCC1CF)OC	-40.0
COP(=O)(CC=CCF)OC + hydrogen bromide (Br) -> COP(=O)(CCC(Br)CF)OC	-17.9
COP(=O)(CC=CCF)OC + chlorine (ClCl) -> COP(=O)(OC)C(Cl)C=CCF + hydrogen chloride (Cl)	-24.3
COP(=O)(CC=CCF)OC + water (O) -> COP(=O)(CCC(O)CF)OC	-13.4
COP(=O)(OC)OCC=CCN + hydrogen ([H][H]) -> COP(=O)(OC)OCCCCN	-29.6
COP(=O)(OC)OCC=CCN + 1,3-butadiene (C=CC=C) -> COP(=O)(OC)OCC1CC=CCC1CN	-38.9
COP(=O)(OC)OCC=CCN + bromine (BrBr) -> COP(=O)(OC)OCC(Br)C(Br)CN	-29.0
COP(=O)(OC)OCC=CCN + chlorine (ClCl) -> COP(=O)(OCCl)OCC=CCN + hydrogen chloride (Cl)	-27.6
COP(=O)(OC)OCC=CCS(C)(=O)=O + methane (C) -> CC=CCS(C)(=O)=O + trimethyl phosphate (COP(=O)(OC)OC)	6.4
COP(=O)(OC)OCC=CCS(C)(=O)=O + water (O) -> COP(=O)(OC)OCC(O)CCS(C)(=O)=O	-9.7
COP(=O)(OC)OCC=CCS(C)(=O)=O + water (O) -> COP(=O)(O)OC + CS(=O)(=O)CC=CCO	3.7
COP(=O)(OC)OCC=CCS(C)(=O)=O + chlorine (ClCl) -> COP(=O)(OC)OCC=CCS(=O)(=O)CCl + hydrogen chloride (Cl)	-20.7
CP(C)(=O)CC=CCBr + hydrogen bromide (Br) -> CP(C)(=O)CCC(Br)CBr	-16.2
CP(C)(=O)CC=CCBr + hydrogen chloride (Cl) -> CP(C)(=O)CC=CCCl + hydrogen bromide (Br)	2.8
CP(C)(=O)CC=CCBr + methane (C) -> C=CCP(C)(C)=O + bromoethane (CCBr)	5.0
CP(C)(=O)CC=CCBr + ammonia (N) -> CP(C)(=O)CC=CCN + hydrogen bromide (Br)	4.9
CP(C)(=O)CC=CCCc1ccccc1 + hydrogen chloride (Cl) -> CP(C)(=O)CC(Cl)CCCc1ccccc1	-13.5
CP(C)(=O)CC=CCCc1ccccc1 + hydrogen bromide (Br) -> CP(C)(=O)CC(Br)CCCc1ccccc1	-14.4
CP(C)(=O)CC=CCCc1ccccc1 + hydrogen bromide (Br) -> CP(C)(=O)CCC(Br)CCc1ccccc1	-17.1
CP(C)(=O)CC=CCCc1ccccc1 + chlorine (ClCl) -> CP(C)(=O)C(Cl)C=CCCc1ccccc1 + hydrogen chloride (Cl)	-28.0
CS(=O)(=O)CC=CCBr + hydrogen ([H][H]) -> CS(=O)(=O)CCCCBr	-29.0
CS(=O)(=O)CC=CCBr + chlorine (ClCl) -> O=S(=O)(CCl)CC=CCBr + hydrogen chloride (Cl)	-23.7
CS(=O)(=O)CC=CCBr + ammonia (N) -> CS(=O)(=O)CC=CCN + hydrogen bromide (Br)	5.4
CS(=O)(=O)CC=CCBr + methane (C) -> bromomethane (CBr) + CC=CCS(C)(=O)=O	3.3
CS(=O)(=O)CC=CCC(F)(F)F + 1,3-butadiene (C=CC=C) -> CS(=O)(=O)CC1CC=CCC1CC(F)(F)F	-37.5
CS(=O)(=O)CC=CCC(F)(F)F + bromine (BrBr) -> CS(=O)(=O)CC(Br)C(Br)CC(F)(F)F	-23.5
CS(=O)(=O)CC=CCC(F)(F)F + methane (C) -> CC(F)(F)F + CC=CCS(C)(=O)=O	0.5
CS(=O)(=O)CC=CCC(F)(F)F + hydrogen chloride (Cl) -> CS(=O)(=O)CCC(Cl)CC(F)(F)F	-12.3